**Computed enthalpies of isomers (isolated molecules, 298.15 K)**

**C11H9F3 (±3 kJ/mol)**

isomer: relative enthalpy (kJ/mol)
Cc1ccc(C#CCC(F)(F)F)cc1: 0
FC(F)(F)c1ccc([C@H]2C=CC2)cc1: 12
CC#CCc1cccc(C(F)(F)F)c1: 18
C=C=CCc1ccc(C(F)(F)F)cc1: 25
FC(F)(F)[C@@H]1[C@H]2[C@H](c3ccccc3)[C@H]21: 76

**C15H29NO (±3 kJ/mol)**

CC(C)(C)[C@H]1CC[C@H](C(N)=O)[C@@H](C(C)(C)C)C1: 0
CCO[C@H]1C[C@H]2NCC[C@@H](C)[C@H]2C[C@H]1C(C)C: 114

**C15H16N2O2 (±3 kJ/mol)**

O=C(Oc1ccnc2ccccc12)N1CCCCC1: 0
O=C(Nc1ccc2ncccc2c1)[C@H]1CCCOC1: 20
COc1cc(/N=C/[C@H]2CCCO2)c2cnccc2c1: 176
CCc1ccc(COc2ccccc2/C=N/O)cn1: 249

**C18H24NOP (±4 kJ/mol)**

CP(C)[C@H](Oc1nccc2ccccc12)C1CCCCC1: 0
CCOc1cc(CCc2ccc(P(C)C)cc2)c(C)cn1: 28

**C6H9FO2 (±0.8 kJ/mol)**

O=C[C@H](/C=C/CF)CO: 0
O=C[C@H](/C=C\CF)CO: 5

**C15H21NO6 (±1.3 kJ/mol)**

CCOCc1c(C(=O)OC)c[nH]c1C(=O)O[C@H]1CC[C@@H]1CO: 0
CCOCc1c(C(=O)OC)c[nH]c1C(=O)O[C@H]1CC[C@H]1CO: 16

**C15H22N2O (±3 kJ/mol)**

C[C@H](C(N)=O)[C@@H]1CCN[C@H]1CCc1ccccc1: 0
CC(=O)N[C@H]1CCC[C@H](C(C)C)c2ccncc21: 2
C[C@H]1CCCCN(C)[C@@H]1NC(=O)c1ccccc1: 42
c1cnc(OC[C@H]2CCC[C@@H]3CCCC[C@H]32)cn1: 60
c1ncc(CCC[C@]23CCC[C@H]2CCCO3)cn1: 86
c1ccc(CN2CC[C@H]3CCOC[C@@H]3CC2)nc1: 144

**C9H9NO2 (±0.9 kJ/mol)**

O=C[C@H](O)/C=C/c1ccncc1: 0
O=C[C@H](O)/C=C\c1ccncc1: 10